Enthalpies of homolysis, computed (isolated molecules, 298.15 K, some bonds left out, ±0.02 eV):

**CC(=O)C=CO[Si](C)(C)C**

bond	radicals formed	enthalpy of homolysis (eV)
C-O	[CH]=CC(C)=O + C[Si](C)(C)[O]	4.871
C-H	CC(=O)[C]=CO[Si](C)(C)C + hydrogen atom, [H]	4.857
C-H	CC(=O)C=[C]O[Si](C)(C)C + hydrogen atom, [H]	4.568
C-H	[CH2][Si](C)(C)OC=CC(C)=O + hydrogen atom, [H]	4.394
O-Si	CC(=O)C=C[O] + C[Si](C)C	4.374
C-C	acetyl radical, C[C]=O + [CH]=CO[Si](C)(C)C	4.292
C-H	[CH2]C(=O)C=CO[Si](C)(C)C + hydrogen atom, [H]	4.159
C-Si	CC(=O)C=CO[Si](C)C + methyl radical, [CH3]	4.101
C-C	methyl radical, [CH3] + C[Si](C)(C)OC=C[C]=O	3.594

**C=CC1CCN(C(F)(F)F)C(=O)C1**

bond	radicals formed	enthalpy of homolysis (eV)
C-F	C=CC1CCN([C](F)F)C(=O)C1 + fluorine atom, [F]	5.392
C-H	[CH]=CC1CCN(C(F)(F)F)C(=O)C1 + hydrogen atom, [H]	4.830
C-H	C=[C]C1CCN(C(F)(F)F)C(=O)C1 + hydrogen atom, [H]	4.712
C-H	C=CC1[CH]CN(C(F)(F)F)C(=O)C1 + hydrogen atom, [H]	4.363
C-C	vinyl radical, [CH]=C + O=C1C[CH]CCN1C(F)(F)F	4.343
C-N	C=CC1CC[N]C(=O)C1 + F[C](F)F	4.291
C-H	C=CC1[CH]C(=O)N(C(F)(F)F)CC1 + hydrogen atom, [H]	4.086
C-H	C=CC1C[CH]N(C(F)(F)F)C(=O)C1 + hydrogen atom, [H]	4.072
C-H	C=C[C]1CCN(C(F)(F)F)C(=O)C1 + hydrogen atom, [H]	3.655

**CCc1ccc2cccc(C(C)(C)C)c2c1**

bond	radicals formed	enthalpy of homolysis (eV)
C-H	CCc1ccc2[c]ccc(C(C)(C)C)c2c1 + hydrogen atom, [H]	4.907
C-H	CCc1[c]cc2cccc(C(C)(C)C)c2c1 + hydrogen atom, [H]	4.886
C-H	CCc1c[c]c2cccc(C(C)(C)C)c2c1 + hydrogen atom, [H]	4.884
C-H	CCc1ccc2c[c]cc(C(C)(C)C)c2c1 + hydrogen atom, [H]	4.880
C-H	CCc1ccc2cc[c]c(C(C)(C)C)c2c1 + hydrogen atom, [H]	4.762
C-H	CCc1[c]c2c(C(C)(C)C)cccc2cc1 + hydrogen atom, [H]	4.671
C-C	ethyl radical, [CH2]C + CC(C)(C)c1cccc2cc[c]cc12	4.437
C-H	[CH2]Cc1ccc2cccc(C(C)(C)C)c2c1 + hydrogen atom, [H]	4.404
C-H	[CH2]C(C)(C)c1cccc2ccc(CC)cc12 + hydrogen atom, [H]	4.314
C-C	CCc1ccc2ccc[c]c2c1 + tert-butyl radical, C[C](C)C	4.046
C-H	C[CH]c1ccc2cccc(C(C)(C)C)c2c1 + hydrogen atom, [H]	3.737
C-C	methyl radical, [CH3] + [CH2]c1ccc2cccc(C(C)(C)C)c2c1	3.321
C-C	CCc1ccc2cccc([C](C)C)c2c1 + methyl radical, [CH3]	3.218

**COc1n[nH]c2ccccc12**

bond	radicals formed	enthalpy of homolysis (eV)
C-H	COc1n[nH]c2ccc[c]c12 + hydrogen atom, [H]	4.948
C-H	COc1n[nH]c2[c]cccc12 + hydrogen atom, [H]	4.942
C-H	COc1n[nH]c2cc[c]cc12 + hydrogen atom, [H]	4.922
C-H	COc1n[nH]c2c[c]ccc12 + hydrogen atom, [H]	4.887
C-O	methoxy radical, C[O] + [c]1n[nH]c2ccccc12	4.685
C-H	[CH2]Oc1n[nH]c2ccccc12 + hydrogen atom, [H]	4.283
N-H	COC1=N[N]c2ccccc21 + hydrogen atom, [H]	3.917
C-O	methyl radical, [CH3] + [O]c1n[nH]c2ccccc12	2.623

**CC#CC1C(=O)NC(=O)C1c1ccncc1**

bond	radicals formed	enthalpy of homolysis (eV)
C-C	methyl radical, [CH3] + [C]#CC1C(=O)NC(=O)C1c1ccncc1	5.514
C-C	[C]#CC + O=C1[CH]C(c2ccncc2)C(=O)N1	5.065
C-H	CC#CC1C(=O)NC(=O)C1c1[c]cncc1 + hydrogen atom, [H]	4.884
C-H	CC#CC1C(=O)NC(=O)C1c1c[c]ncc1 + hydrogen atom, [H]	4.662
C-C	CC#CC1[CH]C(=O)NC1=O + [c]1ccncc1	4.203
C-H	[CH2]C#CC1C(=O)NC(=O)C1c1ccncc1 + hydrogen atom, [H]	3.972
C-H	CC#CC1[C](c2ccncc2)C(=O)NC1=O + hydrogen atom, [H]	3.613
C-H	CC#C[C]1C(=O)NC(=O)C1c1ccncc1 + hydrogen atom, [H]	3.528